**Conformers (computed, isolated molecules, atoms numbered as in the SMILES, hydrogens last, ±0.1 kcal/mol)**

O=C(O)C/C=C\C(=O)OCOc1ccccc1

conformer	shape	ΔE (kcal/mol)
1	O1-C2-O3-H18 0°; O1-C2-C4-C5 0°; C2-C4-C5-C6 -179°; C5-C6-C7-O8 -1°; C6-C7-O9-C10 176°	0.00
2	O1-C2-O3-H18 180°; O1-C2-C4-C5 -101°; C2-C4-C5-C6 -94°; C5-C6-C7-O8 22°; C6-C7-O9-C10 177°; hydrogen bond O3-H···O8 1.80 Å	0.14
3	O1-C2-O3-H18 180°; O1-C2-C4-C5 -100°; C2-C4-C5-C6 -92°; C5-C6-C7-O8 20°; C6-C7-O9-C10 177°; hydrogen bond O3-H···O8 1.79 Å	0.18
4	O1-C2-O3-H18 179°; O1-C2-C4-C5 -101°; C2-C4-C5-C6 -93°; C5-C6-C7-O8 22°; C6-C7-O9-C10 -179°; hydrogen bond O3-H···O8 1.79 Å	1.10
5	O1-C2-O3-H18 179°; O1-C2-C4-C5 -100°; C2-C4-C5-C6 -93°; C5-C6-C7-O8 19°; C6-C7-O9-C10 -177°; hydrogen bond O3-H···O8 1.79 Å	1.15

Cl[C@H]1CN[C@@H]2NCNC[C@H]21

conformer	shape	ΔE (kcal/mol)
1	N4 on C5 equatorial; C2 on C10 equatorial	0.00
2	N4 on C5 equatorial; C2 on C10 equatorial	3.20
3	N4 on C5 equatorial; C2 on C10 equatorial	4.49
4	differs in other angles	5.07
5	differs in other angles	6.51

Cl[C@H]1CN[C@@H]2NCNC[C@@H]21

conformer	shape	ΔE (kcal/mol)
1	differs in other angles	0.00
2	differs in other angles	3.39
3	N4 on C5 axial; C2 on C10 equatorial	3.88
4	differs in other angles	6.99

CC(=O)O[C@H](CS)[C@H]1CO1

conformer	shape	ΔE (kcal/mol)
1	C1-C2-O4-C5 -177°; C2-O4-C5-C6 -83°; O4-C5-C6-S7 173°; C5-C6-S7-H17 -71°; O4-C5-C8-C9 -145°	0.00
2	C1-C2-O4-C5 180°; C2-O4-C5-C6 -82°; O4-C5-C6-S7 172°; C5-C6-S7-H17 -71°; O4-C5-C8-C9 -16°	0.16
3	C1-C2-O4-C5 178°; C2-O4-C5-C6 -151°; O4-C5-C6-S7 64°; C5-C6-S7-H17 -67°; O4-C5-C8-C9 -14°	0.22
4	C1-C2-O4-C5 178°; C2-O4-C5-C6 -105°; O4-C5-C6-S7 56°; C5-C6-S7-H17 53°; O4-C5-C8-C9 -148°	0.83
5	C1-C2-O4-C5 -178°; C2-O4-C5-C6 -83°; O4-C5-C6-S7 -178°; C5-C6-S7-H17 -155°; O4-C5-C8-C9 -145°	1.14

CC(C)Oc1ccccc1CNc1cccnn1

conformer	shape	ΔE (kcal/mol)
1	C1-C2-O4-C5 -68°; C2-O4-C5-C6 -19°; C9-C10-C11-N12 123°; C10-C11-N12-C13 -53°; C11-N12-C13-C14 -33°	0.00
2	C1-C2-O4-C5 -73°; C2-O4-C5-C6 -13°; C9-C10-C11-N12 -111°; C10-C11-N12-C13 72°; C11-N12-C13-C14 -164°	0.38
3	C1-C2-O4-C5 -75°; C2-O4-C5-C6 -9°; C9-C10-C11-N12 -112°; C10-C11-N12-C13 69°; C11-N12-C13-C14 -163°	0.40
4	C1-C2-O4-C5 -78°; C2-O4-C5-C6 -2°; C9-C10-C11-N12 112°; C10-C11-N12-C13 -71°; C11-N12-C13-C14 163°	0.49

C[S@](=O)NC(=O)NCN

conformer	shape	ΔE (kcal/mol)
1	C1-S2-N4-C5 -82°; S2-N4-C5-O6 20°; N4-C5-N7-C8 -18°; C5-N7-C8-N9 70°; N7-C8-N9-H17 -173°; hydrogen bond N4-H···N9 2.09 Å	0.00
2	C1-S2-N4-C5 -73°; S2-N4-C5-O6 1°; N4-C5-N7-C8 22°; C5-N7-C8-N9 -73°; N7-C8-N9-H17 172°; hydrogen bond N4-H···N9 2.12 Å	0.19
3	C1-S2-N4-C5 -157°; S2-N4-C5-O6 28°; N4-C5-N7-C8 35°; C5-N7-C8-N9 -76°; N7-C8-N9-H17 -66°; hydrogen bond N4-H···N9 2.04 Å	0.31
4	C1-S2-N4-C5 -171°; S2-N4-C5-O6 147°; N4-C5-N7-C8 -177°; C5-N7-C8-N9 -164°; N7-C8-N9-H17 -164°; hydrogen bond N7-H···O3 2.29 Å	1.52
5	C1-S2-N4-C5 -86°; S2-N4-C5-O6 24°; N4-C5-N7-C8 -170°; C5-N7-C8-N9 -164°; N7-C8-N9-H17 -163°	2.10